## Calculated proton affinities of COC(=O)CC=CC(=O)CC(C)(C)C (gas phase, 298.15 K, from a machine-learned potential, ±2 kJ/mol)

| ion formed | atom | proton affinity (kJ/mol) |
| --- | --- | --- |
| COC(=O)CC=CC(=[OH+])CC(C)(C)C | O | 876.5 |
| C[OH+]C(=O)CC=CC(=O)CC(C)(C)C | O | 752.6 |